# Computed reaction thermochemistry (isolated molecules, 298.15 K, from a machine-learned potential, ±0.9 kcal/mol)

reaction                                                                                        type                                                 ΔH (kcal/mol)
CSc1ccc2cccc(C(C)C)c2c1 + chlorine (ClCl) ⇌ CSc1cc2c(C(C)C)cccc2cc1Cl + hydrogen chloride (Cl)  chlorination of the aromatic ring                    -27.3
CSc1ccc2cccc(C(C)C)c2c1 + hydrogen peroxide (OO) ⇌ CC(C)c1cccc2ccc(S(C)=O)cc12 + water (O)      oxidation of the sulfur atom with hydrogen peroxide  -50.9
CSc1ccc2cccc(C(C)C)c2c1 + chlorine (ClCl) ⇌ CSc1ccc2cccc(C(C)CCl)c2c1 + hydrogen chloride (Cl)  chlorination of a saturated carbon                   -27.8
CSc1ccc2cccc(C(C)C)c2c1 + methane (C) ⇌ propane (CCC) + CSc1ccc2cccc(C)c2c1                     exchange of groups with methane                      3.7